# Reaction enthalpies from bond strengths (calculated, isolated molecules, 298.15 K, bond dissociation enthalpies in kJ/mol, ±2 kJ/mol)

CC(=O)c1cccnc1CN + hydrogen fluoride, F -> CC(=O)c1cccnc1F + methylamine, CN; broken C-C in CC(=O)c1cccnc1CN 372.3, F-H in hydrogen fluoride, F 570.3; formed C-F in CC(=O)c1cccnc1F 517.5, C-H in methylamine, CN 387.8; ΔH 942.6 - 905.3 = 37.3 kJ/mol